**Tautomeric equilibria, computed (isolated molecules, 298.15 K, ±0.018 eV)**

tautomer A	tautomer B	ΔH (A to B) (eV)	ΔG (A to B) (eV)
OC1OC(Br)CC1=S	O=C1OC(Br)CC1S	-0.950	-0.974
OC1OC(Br)C=C1S	O=C1OC(Br)CC1S	-0.823	-0.805
OC1=C(S)CC(Br)O1	O=C1OC(Br)CC1S	-0.813	-0.818
OCC1CC(F)=C(O)O1	O=C1OC(CO)CC1F	-1.201	-1.185
OCC1CC(O)=C(O)O1	O=C1OC(CO)CC1O	-1.179	-1.152
O=C1CC(CO)OC1O	O=C1OC(CO)CC1O	-0.603	-0.587
OCC1C=C(O)C(O)O1	O=C1OC(CO)CC1O	-0.935	-0.945